Calculated positions (nm) and forces (kJ/mol/nm, ±9), distorted molecules. Atoms in the order of the SMILES, hydrogens last

## CC[C@@H](Br)c1ccc(N)cc1

Energy above the relaxed shape: 769.5 kJ/mol

| atom | x (nm) | y (nm) | z (nm) | Fx (kJ/mol/nm) | Fy (kJ/mol/nm) | Fz (kJ/mol/nm) |
| --- | --- | --- | --- | --- | --- | --- |
| C1 | 0.1613 | 0.1714 | -0.1499 | -1221 | 2657 | -7101 |
| C2 | 0.0228 | 0.1018 | -0.2341 | 3954 | 3273 | -1749 |
| C3 | -0.0832 | 0.1098 | -0.1422 | -661 | -4033 | 1920 |
| Br4 | -0.2436 | 0.0475 | -0.2366 | -618 | 64 | -10 |
| C5 | -0.0463 | -0.0007 | -0.0332 | -5500 | 10379 | 5002 |
| C6 | -0.0865 | 0.0659 | 0.1136 | 2785 | -5047 | -2422 |
| C7 | -0.0515 | -0.0240 | 0.2177 | -3650 | 6966 | -733 |
| C8 | -0.0175 | -0.1539 | 0.1912 | -2577 | 5306 | 18268 |
| N9 | 0.0173 | -0.2199 | 0.3071 | -1717 | 1703 | 4257 |
| C10 | 0.0142 | -0.1897 | 0.0868 | 5510 | -12683 | -14130 |
| C11 | -0.0142 | -0.1223 | -0.0206 | 2011 | -1653 | -8595 |
| H12 | 0.2380 | 0.1734 | -0.2449 | -1393 | 9 | 2654 |
| H13 | 0.1519 | 0.2771 | -0.1090 | -332 | -1467 | -582 |
| H14 | 0.1819 | 0.1024 | -0.0839 | 1590 | -3070 | 3441 |
| H15 | 0.0508 | -0.0075 | -0.2668 | -550 | 2467 | 54 |
| H16 | -0.0051 | 0.1901 | -0.3058 | 1079 | -2289 | -108 |
| H17 | -0.1023 | 0.2125 | -0.1130 | -130 | -366 | 753 |
| H18 | -0.1312 | 0.1617 | 0.1203 | -44 | 687 | 282 |
| H19 | -0.0770 | 0.0320 | 0.3136 | 690 | -1901 | -494 |
| H20 | 0.0170 | -0.3132 | 0.2877 | 86 | -3119 | 100 |
| H21 | -0.0473 | -0.1963 | 0.3960 | 1901 | -824 | -2901 |
| H22 | 0.0522 | -0.3100 | 0.0588 | -923 | 3385 | 1316 |
| H23 | 0.0141 | -0.1632 | -0.1209 | -292 | -439 | 779 |

## CN(/C=C/C(F)(F)F)CCCl

Energy above the relaxed shape: 514.0 kJ/mol

| atom | x (nm) | y (nm) | z (nm) | Fx (kJ/mol/nm) | Fy (kJ/mol/nm) | Fz (kJ/mol/nm) |
| --- | --- | --- | --- | --- | --- | --- |
| C1 | -0.1886 | 0.0444 | -0.0228 | 3087 | -1515 | 454 |
| N2 | -0.0517 | 0.0277 | 0.0503 | -3393 | 1578 | -1263 |
| C3 | 0.0671 | 0.0595 | -0.0073 | -4981 | 795 | -6741 |
| C4 | 0.0696 | 0.0918 | -0.1469 | 4636 | -836 | 4833 |
| C5 | 0.2181 | 0.1236 | -0.2048 | -14615 | -11475 | -3303 |
| F6 | 0.3064 | 0.1046 | -0.1371 | 12219 | -4196 | 10055 |
| F7 | 0.2174 | 0.2312 | -0.2382 | -95 | 16099 | -6469 |
| F8 | 0.2267 | 0.0381 | -0.3153 | 452 | -50 | -595 |
| C9 | -0.0622 | -0.0342 | 0.1709 | 6216 | -3484 | 2066 |
| C10 | -0.0592 | -0.1936 | 0.1526 | 5280 | 1856 | 91 |
| Cl11 | -0.0386 | -0.2773 | 0.3105 | -517 | 232 | -755 |
| H12 | -0.1764 | 0.1400 | -0.0688 | -689 | 544 | -494 |
| H13 | -0.2714 | 0.0323 | 0.0475 | 372 | 358 | -18 |
| H14 | -0.1900 | -0.0396 | -0.0949 | -354 | 693 | -31 |
| H15 | 0.1484 | 0.0381 | 0.0439 | 3621 | -499 | 2395 |
| H16 | -0.0103 | 0.0887 | -0.2112 | -1558 | 94 | -1244 |
| H17 | 0.0502 | -0.0162 | 0.2223 | -3051 | -221 | -472 |
| H18 | -0.1399 | -0.0170 | 0.2365 | -1621 | 1235 | 1106 |
| H19 | -0.1389 | -0.2174 | 0.0949 | -2564 | -1515 | -1140 |
| H20 | 0.0417 | -0.2152 | 0.0878 | -2444 | 302 | 1526 |